## Computed proton affinities (isolated molecules, 298.15 K, ±2 kJ/mol)

### C#CC1CCCC1(C)NC(C)=O

ion formed	atom	proton affinity (kJ/mol)
C#CC1CCCC1(C)NC(C)=[OH+]	O	914

### C#CC1CCCCC(NC(=O)Nc2ccc3nccnc3c2)C1

ion formed	atom	proton affinity (kJ/mol)
C#CC1CCCCC(NC(=O)Nc2ccc3ncc[nH+]c3c2)C1	N	955
C#CC1CCCCC(NC(=O)Nc2ccc3[nH+]ccnc3c2)C1	N	937
C#CC1CCCCC(NC(=[OH+])Nc2ccc3nccnc3c2)C1	O	931

### C#CC1CCCCC(S)(NN)C1

ion formed	atom	proton affinity (kJ/mol)
C#CC1CCCCC(S)([NH2+]N)C1	N	939
C#CC1CCCCC(S)(N[NH3+])C1	N	932

### C#CC1CCCCN1C=O

ion formed	atom	proton affinity (kJ/mol)
C#CC1CCCCN1C=[OH+]	O	903

### C#CC1CCCCS1

ion formed	atom	proton affinity (kJ/mol)
C#CC1CCCC[SH+]1	S	849